# Computed conformers (isolated molecules, atoms numbered as in the SMILES, hydrogens last, machine-learned potential, ±0.004 eV)

## CSC(=C=O)CN(C)C

{"conformer": "1", "shape": "C1-S2-C3-C4 100°; S2-C3-C6-N7 71°; C3-C6-N7-C8 69°", "delta_e_ev": 0.000}
{"conformer": "2", "shape": "C1-S2-C3-C4 -95°; S2-C3-C6-N7 91°; C3-C6-N7-C8 -58°", "delta_e_ev": 0.054}

## COc1cccc(CCCN)c1

{"conformer": "1", "shape": "C1-O2-C3-C4 -179°; C6-C7-C8-C9 -83°; C7-C8-C9-C10 -60°; C8-C9-C10-N11 -59°; C9-C10-N11-H25 -64°", "delta_e_ev": 0.000}
{"conformer": "2", "shape": "C1-O2-C3-C4 -1°; C6-C7-C8-C9 -98°; C7-C8-C9-C10 62°; C8-C9-C10-N11 61°; C9-C10-N11-H25 -175°", "delta_e_ev": 0.015}
{"conformer": "3", "shape": "C1-O2-C3-C4 -179°; C6-C7-C8-C9 99°; C7-C8-C9-C10 -64°; C8-C9-C10-N11 -61°; C9-C10-N11-H25 -66°", "delta_e_ev": 0.016}
{"conformer": "4", "shape": "C1-O2-C3-C4 0°; C6-C7-C8-C9 -68°; C7-C8-C9-C10 -58°; C8-C9-C10-N11 -61°; C9-C10-N11-H25 -168°", "delta_e_ev": 0.030}
{"conformer": "5", "shape": "C1-O2-C3-C4 -180°; C6-C7-C8-C9 -110°; C7-C8-C9-C10 58°; C8-C9-C10-N11 61°; C9-C10-N11-H25 168°", "delta_e_ev": 0.031}

## N#Cc1ccc(/N=C/C=C/C2CCC2)cc1

{"conformer": "1", "shape": "C5-C6-N7-C8 -44°; N7-C8-C9-C10 180°; C9-C10-C11-C12 -127°", "delta_e_ev": 0.000}
{"conformer": "2", "shape": "C5-C6-N7-C8 47°; N7-C8-C9-C10 -179°; C9-C10-C11-C12 -123°", "delta_e_ev": 0.001}
{"conformer": "3", "shape": "C5-C6-N7-C8 46°; N7-C8-C9-C10 -179°; C9-C10-C11-C12 117°", "delta_e_ev": 0.013}
{"conformer": "4", "shape": "C5-C6-N7-C8 -137°; N7-C8-C9-C10 -180°; C9-C10-C11-C12 131°", "delta_e_ev": 0.040}
{"conformer": "5", "shape": "C5-C6-N7-C8 46°; N7-C8-C9-C10 3°; C9-C10-C11-C12 128°", "delta_e_ev": 0.114}

## N#Cc1ccc(/N=C/C=C\C2CCC2)cc1

{"conformer": "1", "shape": "C5-C6-N7-C8 47°; N7-C8-C9-C10 -178°; C9-C10-C11-C12 -127°", "delta_e_ev": 0.000}
{"conformer": "2", "shape": "C5-C6-N7-C8 45°; N7-C8-C9-C10 180°; C9-C10-C11-C12 -130°", "delta_e_ev": 0.043}
{"conformer": "3", "shape": "C5-C6-N7-C8 45°; N7-C8-C9-C10 -180°; C9-C10-C11-C12 54°", "delta_e_ev": 0.124}

## N#Cc1ccc(/N=C\C=C\C2CCC2)cc1

{"conformer": "1", "shape": "C5-C6-N7-C8 114°; N7-C8-C9-C10 178°; C9-C10-C11-C12 -130°", "delta_e_ev": 0.000}
{"conformer": "2", "shape": "C5-C6-N7-C8 83°; N7-C8-C9-C10 -179°; C9-C10-C11-C12 -129°", "delta_e_ev": 0.000}
{"conformer": "3", "shape": "C5-C6-N7-C8 72°; N7-C8-C9-C10 -180°; C9-C10-C11-C12 8°", "delta_e_ev": 0.007}
{"conformer": "4", "shape": "C5-C6-N7-C8 -88°; N7-C8-C9-C10 -179°; C9-C10-C11-C12 117°", "delta_e_ev": 0.008}
{"conformer": "5", "shape": "C5-C6-N7-C8 92°; N7-C8-C9-C10 180°; C9-C10-C11-C12 53°", "delta_e_ev": 0.071}

## C1C[C@@H]2NCC[C@H]2CN1

{"conformer": "1", "shape": "N4 on C3 equatorial; C6 on C7 equatorial", "delta_e_ev": 0.000}
{"conformer": "2", "shape": "differs in other angles", "delta_e_ev": 0.246}